Geometry (calculated, isolated molecules, Å, at the energy minimum)

35
C13H18O2S2
C -1.0527 -0.8293 -3.3622
H -0.6871 2.5349 4.0373
O 3.0896 0.1801 0.0386
C -1.4517 0.3807 0.4749
H 0.6807 -1.1636 1.5086
H 0.7853 -1.1299 -1.5421
S 0.4301 1.4762 2.2485
H -1.1266 3.2990 2.4994
H -2.3854 0.9140 0.2887
H -1.8578 1.7434 2.9715
S -1.7572 0.1447 -2.1832
C -1.1315 -0.6291 -0.6368
H -1.5654 -0.1761 1.4061
H 3.5872 2.6478 0.3521
H -2.9045 -1.8155 -0.3279
H 1.8909 -1.8702 0.4543
C -0.2368 1.3331 0.5644
C -0.9535 2.3480 3.0000
H -0.5090 2.3428 0.2556
C 2.6461 2.5056 -0.1700
H -1.6863 -2.5703 -1.3750
H 0.6122 1.2387 -1.3816
H 1.8759 3.1389 0.2640
H 0.2000 -3.4970 -0.3978
H 0.2906 -3.5758 1.3708
H -0.1254 -2.0863 -5.0121
C -0.5552 -1.4982 -4.2397
O -1.3649 -2.6705 0.6599
H 2.7746 2.7908 -1.2161
C -1.8358 -1.9714 -0.4684
C 0.4031 -0.7276 -0.6019
C 0.8061 0.7387 -0.4265
C 0.0248 -2.9385 0.5309
C 0.8288 -1.6550 0.5454
C 2.2608 1.0473 -0.1299

Structure: C#CS[C@@]12COCC[C@@H]1[C@H](C(C)=O)[C@H](SC)C2

38
C11H14F6N4O3
F 3.1260 -1.3687 -1.2144
H 0.3519 -0.5086 1.7574
F -2.3272 0.8951 -0.8589
H -0.5201 0.8160 5.5337
O -1.2500 0.2991 5.1888
H -1.2721 -1.1757 -0.7444
H 1.4289 1.5221 0.5751
C -0.5466 -0.4105 1.1451
C 0.5250 1.5411 -0.0273
H 1.5206 -1.2130 -2.8281
C -0.3868 -1.2576 -0.1138
C 0.7266 0.6694 -1.2652
N -1.3407 -3.9912 -2.6149
C 2.1508 -1.2621 -0.3119
H 2.6551 2.3082 -3.3304
F 2.0445 -2.4486 0.2917
F -1.9650 2.8501 -0.0370
H -2.6624 -0.9189 3.7585
N -0.8857 0.1355 3.8307
H 0.3750 2.5699 -0.3486
C -1.9849 1.5460 0.2679
C -0.6551 1.1019 0.8462
C 1.7698 2.2249 -2.7084
N 0.6810 -1.4398 -2.3007
C 0.8094 -0.8392 -0.9685
C -1.7747 -0.5693 3.2430
F 2.5628 -0.3974 0.6211
H -0.2888 -2.2997 0.1811
C -0.3353 -3.4461 -2.4216
O 1.8914 1.0119 -1.9870
N -1.6227 -0.9652 1.9370
H -0.5937 1.6245 1.8016
H -0.1448 0.7753 -1.9217
H -2.4854 -1.1470 1.4516
O 0.8141 -2.8993 -2.1739
H 0.8791 2.2101 -3.3420
F -2.9916 1.3692 1.1309
H 1.7217 3.0878 -2.0430

Structure: CO[C@@H]1C[C@@H](C(F)(F)F)[C@@H](N/C=N/O)C[C@]1(NOC#N)C(F)(F)F

38
C11H14F6N4O3
C -0.7351 0.4040 -1.2415
H 0.2858 -3.8317 1.6540
N -1.6607 1.3202 -1.8966
C 0.3495 -1.2214 0.9378
H -0.7921 1.3158 0.7237
C -0.0527 1.0543 -0.0330
C 2.2863 0.0520 -0.1969
F -3.1326 -2.0982 0.1951
F -3.6666 -0.2300 -0.7185
N 1.2817 0.6651 1.9809
H 0.3690 -2.1313 -1.0073
N -0.1965 2.8945 -3.0203
C 1.1006 2.8805 2.3326
F 3.3110 -0.3803 0.5410
H -1.7340 -1.3881 -1.8409
H 2.0496 0.1188 2.3640
C 0.8600 -3.1197 2.2487
H -2.5560 1.3922 -1.4448
H -0.8457 -2.7731 0.0786
O 1.3616 -2.0569 1.4583
H 0.2301 -2.7372 3.0558
O 0.7736 1.8636 -3.0373
H 1.5242 2.3081 -3.4358
H 0.0304 0.1553 -1.9690
H -0.3838 -1.0176 1.7250
F 2.1635 -0.7815 -1.2364
C 0.9848 0.1500 0.6385
O 1.9109 1.9881 1.8542
F 2.6415 1.2372 -0.6924
C -2.6772 -0.8693 -0.0732
H 1.7211 -3.6279 2.6707
N 0.4143 3.7243 2.7354
C -1.4062 -0.9353 -0.9035
C -0.3648 -1.8559 -0.2549
F -2.5266 -0.2450 1.1038
C -1.2832 2.5224 -2.4567
H -2.0566 3.2782 -2.4723
H 0.4209 1.9758 -0.3666

Structure: CO[C@@H]1C[C@@H](C(F)(F)F)[C@@H](N/C=N\O)C[C@]1(NOC#N)C(F)(F)F